Bonds broken and formed (computed, gas phase, 298.15 K, bond dissociation enthalpies in kJ/mol, ±1.8 kJ/mol)

C=CCSCO + ammonia, N → hydroxylamine, NO + C=CCSC
Broken: O-C in C=CCSCO 372.0, N-H in ammonia, N 448.6
Formed: O-N in hydroxylamine, NO 265.9, C-H in C=CCSC 393.4
ΔH = 820.6 - 659.3 = 161.3 kJ/mol